Reaction energies, computed (isolated molecules, 298.15 K, ±0.04 eV)

reaction: type | reaction enthalpy (eV)
C#CN1CCC(C(N)=O)CC1=O + chlorine, ClCl = C#CN1CC(Cl)C(C(N)=O)CC1=O + hydrogen chloride, Cl: chlorination of a saturated carbon | -1.275
COc1ccc(CC(C=O)c2ccncc2)cc1 + methylamine, CN = CN=CC(Cc1ccc(OC)cc1)c1ccncc1 + water, O: imine formation with methylamine | -0.236